Proton affinities, calculated (gas phase, 298.15 K, from a machine-learned potential, ±2 kJ/mol)

CCC1CN(OC)CCO1

ion formed	atom	proton affinity (kJ/mol)
CCC1C[NH+](OC)CCO1	N	916
CCC1CN(OC)CC[OH+]1	O	832

C=CNC(C=C)C=O

ion formed	atom	proton affinity (kJ/mol)
C=C[NH2+]C(C=C)C=O	N	891

CC(C)(C)COC(=O)C(N)C=O

ion formed	atom	proton affinity (kJ/mol)
CC(C)(C)COC(=O)C([NH3+])C=O	N	915
CC(C)(C)COC(=[OH+])C(N)C=O	O	872